# Bond strengths (calculated, isolated molecules, 298.15 K, ±1.9 kJ/mol)

## C=C(C)CC(O)C#N

bond: radicals formed, bond dissociation enthalpy (kJ/mol)
C-C: C=[C]CC(O)C#N + [CH3] (methyl radical), 419.6
C-C: C=[C]C + [CH2]C(O)C#N, 423.2
C-C: [CH2]C(=C)C + N#C[CH]O, 276.7
C-O: C=C(C)C[CH]C#N + [OH] (hydroxyl radical), 358.4
C-C: C=C(C)C[CH]O + [C]#N, 471.7
C-H: [CH]=C(C)CC(O)C#N + [H] (hydrogen atom), 473.6
C-H: [CH2]C(=C)CC(O)C#N + [H] (hydrogen atom), 370.2
C-H: C=C(C)[CH]C(O)C#N + [H] (hydrogen atom), 376.2
C-H: C=C(C)C[C](O)C#N + [H] (hydrogen atom), 359.1
O-H: C=C(C)CC([O])C#N + [H] (hydrogen atom), 453.0

## C=CC(O)(C#N)CBr

C-C: [CH]=C (vinyl radical) + N#C[C](O)CBr, 363.2
C-O: C=C[C](C#N)CBr + [OH] (hydroxyl radical), 308.2
C-C: C=C[C](O)CBr + [C]#N, 395.8
C-C: C=C[C](O)C#N + [CH2]Br, 274.3
C-Br: [CH2]C(O)(C#N)C=C + [Br] (bromine atom), 298.0
C-H: [CH]=CC(O)(C#N)CBr + [H] (hydrogen atom), 468.7
C-H: C=[C]C(O)(C#N)CBr + [H] (hydrogen atom), 466.9
O-H: C=CC([O])(C#N)CBr + [H] (hydrogen atom), 458.5
C-H: C=CC(O)(C#N)[CH]Br + [H] (hydrogen atom), 424.1